**Isomers (calculated, isolated molecules, 298.15 K)**

**C5H6N2O4 (±0.9 kJ/mol)**

{"isomer": "O=[N+]([O-])/C=C/[C@H]1C[C@@H]1[N+](=O)[O-]", "delta_h_relative_to_the_lowest_isomer_listed_kj_per_mol": 0.0}
{"isomer": "O=[N+]([O-])/C=C/[C@H]1C[C@H]1[N+](=O)[O-]", "delta_h_relative_to_the_lowest_isomer_listed_kj_per_mol": 6.9}
{"isomer": "O=[N+]([O-])/C=C\\[C@H]1C[C@@H]1[N+](=O)[O-]", "delta_h_relative_to_the_lowest_isomer_listed_kj_per_mol": 10.1}
{"isomer": "O=[N+]([O-])/C=C\\[C@H]1C[C@H]1[N+](=O)[O-]", "delta_h_relative_to_the_lowest_isomer_listed_kj_per_mol": 11.4}

**C5H6N4O (±1.9 kJ/mol)**

{"isomer": "CC(=O)Nc1cncnn1", "delta_h_relative_to_the_lowest_isomer_listed_kj_per_mol": 0.0}
{"isomer": "NNc1ncncc1C=O", "delta_h_relative_to_the_lowest_isomer_listed_kj_per_mol": 15.0}
{"isomer": "N#Cc1cnn(CCO)n1", "delta_h_relative_to_the_lowest_isomer_listed_kj_per_mol": 67.5}
{"isomer": "N#Cc1c(NO)c[nH]c1N", "delta_h_relative_to_the_lowest_isomer_listed_kj_per_mol": 122.4}
{"isomer": "Nc1nnccc1/C=N/O", "delta_h_relative_to_the_lowest_isomer_listed_kj_per_mol": 151.4}
{"isomer": "O/N=C\\Nc1ccnnc1", "delta_h_relative_to_the_lowest_isomer_listed_kj_per_mol": 187.1}
{"isomer": "O/N=C\\[C@H]1Cc2[nH]nnc21", "delta_h_relative_to_the_lowest_isomer_listed_kj_per_mol": 378.4}